Reaction enthalpies from bond strengths, computed (isolated molecules, 298.15 K, bond dissociation enthalpies in kJ/mol, machine-learned potential, ±2 kJ/mol)

O=C(O)CC=CCOO + [H][H] (hydrogen) → C=CCOO + CC(=O)O (acetic acid); broken C-C in O=C(O)CC=CCOO 415.2, H-H in [H][H] (hydrogen) 435.4; formed C-H in C=CCOO 466.6, C-H in CC(=O)O (acetic acid) 412.6; ΔH 850.6 - 879.2 = -28.6 kJ/mol

COC(N)C(=O)NCC(F)(F)F + C (methane) → CNC(=O)C(N)OC + CC(F)(F)F; broken N-C in COC(N)C(=O)NCC(F)(F)F 418.4, C-H in C (methane) 438.0; formed N-C in CNC(=O)C(N)OC 408.6, C-H in CC(F)(F)F 444.0; ΔH 856.4 - 852.6 = 3.8 kJ/mol